# Computed isomers of C11H16OS (gas phase, 298.15 K, ±0.6 kcal/mol)

| isomer | relative enthalpy (kcal/mol) |
| --- | --- |
| CSc1cc(CO)cc(C(C)C)c1 | 0.0 |
| CCOc1ccc(SC(C)C)cc1 | 4.2 |
| C=C[C@H](S/C=C\CC(C)=O)C(=C)C | 39.5 |
| C=CC[C@H](C=C)S/C=C\CC(C)=O | 41.1 |